Conformers, computed (gas phase, atoms numbered as in the SMILES, hydrogens last, ±0.004 eV)

C(=C/c1cccs1)/c1cccnc1

conformer	shape	relative energy (eV)
1	C1-C2-C3-C4 -179°; C2-C1-C8-C9 -106°	0.000
2	C1-C2-C3-C4 -176°; C2-C1-C8-C9 62°	0.006
3	C1-C2-C3-C4 30°; C2-C1-C8-C9 43°	0.017
4	C1-C2-C3-C4 28°; C2-C1-C8-C9 -133°	0.026

C[C@H](N)O[C@]1(S[C@H]2C[C@H](N(C)CC=O)CO2)OC[C@H](B(O)O)O1

conformer	shape	relative energy (eV)
1	C1-C2-N3-H28 -176°; C1-C2-O4-C5 -160°; C2-O4-C5-S6 60°; O4-C5-S6-C7 52°; C5-S6-C7-C8 158°; hydrogen bond O21-H···O23 2.21 Å	0.000
2	C1-C2-N3-H28 -58°; C1-C2-O4-C5 -148°; C2-O4-C5-S6 72°; O4-C5-S6-C7 -133°; C5-S6-C7-C8 169°; hydrogen bond O21-H···O23 2.20 Å	0.154
3	C1-C2-N3-H28 34°; C1-C2-O4-C5 -156°; C2-O4-C5-S6 75°; O4-C5-S6-C7 -168°; C5-S6-C7-C8 174°; hydrogen bond O21-H···O23 2.19 Å	0.246
4	C1-C2-N3-H28 173°; C1-C2-O4-C5 -105°; C2-O4-C5-S6 177°; O4-C5-S6-C7 -78°; C5-S6-C7-C8 158°; hydrogen bond O22-H···O23 2.16 Å	0.381
5	C1-C2-N3-H28 -178°; C1-C2-O4-C5 -147°; C2-O4-C5-S6 68°; O4-C5-S6-C7 59°; C5-S6-C7-C8 91°	0.436

C[C@H](N)O[C@]1(S[C@H]2C[C@@H](N(C)CC=O)CO2)OC[C@H](B(O)O)O1

conformer	shape	relative energy (eV)
1	C1-C2-N3-H28 -60°; C1-C2-O4-C5 -150°; C2-O4-C5-S6 74°; O4-C5-S6-C7 -160°; C5-S6-C7-C8 -46°; hydrogen bond O21-H···O4 1.88 Å	0.000
2	C1-C2-N3-H28 40°; C1-C2-O4-C5 -146°; C2-O4-C5-S6 -176°; O4-C5-S6-C7 37°; C5-S6-C7-C8 39°; hydrogen bond O21-H···O14 1.78 Å	0.049
3	C1-C2-N3-H28 -61°; C1-C2-O4-C5 -136°; C2-O4-C5-S6 -65°; O4-C5-S6-C7 160°; C5-S6-C7-C8 64°; hydrogen bond O22-H···O23 2.23 Å	0.058
4	C1-C2-N3-H28 164°; C1-C2-O4-C5 -117°; C2-O4-C5-S6 -59°; O4-C5-S6-C7 -81°; C5-S6-C7-C8 63°; hydrogen bond O21-H···O23 2.21 Å	0.210